Calculated positions (bohr) and forces (hartree/bohr, ±0.00018), one bond to hydrogen stretched or pressed. Atoms in the order of the SMILES, hydrogens last

| molecule | bond | relaxed length (bohr) | length (bohr) | force on H, away from its neighbour (hartree/bohr) | energy above the relaxed shape (hartree) |
| --- | --- | --- | --- | --- | --- |
| CC(=O)CC(=O)[C@H](O)c1ccc(N)cc1 | C4–H19 | 2.065 | 2.270 | -0.0506 | 0.0058 |
| OCC[C@@H]1C=C[C@@H](B(O)O)C=C1 | C11–H24 | 2.048 | 1.803 | 0.1274 | 0.0137 |

CC(=O)CC(=O)[C@H](O)c1ccc(N)cc1

Positions:
C1 -5.914 -1.432 0.401
C2 -4.715 1.133 0.603
O3 -4.853 2.411 2.495
C4 -3.332 2.051 -1.737
C5 -1.463 4.154 -1.269
O6 -1.474 6.067 -2.526
C7 0.558 3.803 0.770
O8 2.379 5.716 0.521
C9 1.730 1.213 0.588
C10 1.052 -0.699 2.259
C11 2.035 -3.123 2.011
C12 3.748 -3.676 0.086
N13 4.669 -6.126 -0.235
C14 4.447 -1.749 -1.585
C15 3.447 0.658 -1.330
H16 -4.419 -2.852 0.312
H17 -7.009 -1.585 -1.338
H18 -7.111 -1.782 2.030
H19 -2.235 0.305 -2.686
H20 -4.733 2.721 -3.093
H21 -0.433 3.955 2.580
H22 1.643 6.954 -0.604
H23 -0.250 -0.293 3.785
H24 1.498 -4.586 3.335
H25 6.349 -6.219 -1.125
H26 4.674 -7.173 1.352
H27 5.781 -2.149 -3.082
H28 4.028 2.143 -2.612

Forces:
C1 -0.0004 -0.0004 0.0000
C2 0.0010 -0.0025 -0.0010
O3 0.0002 0.0007 -0.0003
C4 0.0216 -0.0343 -0.0183
C5 0.0013 -0.0023 -0.0001
O6 -0.0004 0.0006 -0.0005
C7 -0.0001 -0.0001 -0.0004
O8 -0.0003 0.0002 0.0000
C9 0.0000 0.0000 0.0007
C10 -0.0002 0.0000 0.0000
C11 0.0002 0.0004 0.0001
C12 0.0002 0.0001 -0.0004
N13 0.0007 0.0001 -0.0005
C14 -0.0005 -0.0003 0.0005
C15 0.0006 0.0006 -0.0008
H16 -0.0003 0.0004 0.0001
H17 0.0002 0.0000 0.0001
H18 0.0001 0.0000 -0.0001
H19 -0.0243 0.0391 0.0211
H20 0.0008 -0.0013 -0.0010
H21 0.0000 0.0001 0.0002
H22 0.0002 -0.0002 0.0001
H23 0.0001 0.0000 -0.0001
H24 -0.0002 -0.0002 0.0002
H25 -0.0007 0.0000 0.0003
H26 0.0000 0.0000 0.0001
H27 0.0002 -0.0001 -0.0001
H28 -0.0002 -0.0004 0.0003

OCC[C@@H]1C=C[C@@H](B(O)O)C=C1

Positions:
O1 6.408 -3.334 4.576
C2 4.051 -2.128 4.134
C3 3.222 -2.347 1.396
C4 0.536 -1.361 0.900
C5 -0.274 -2.083 -1.724
C6 -1.231 -0.470 -3.413
C7 -1.804 2.242 -2.845
B8 -4.762 2.730 -2.633
O9 -5.647 5.112 -3.004
O10 -6.422 0.863 -2.009
C11 -0.656 3.047 -0.375
C12 0.333 1.445 1.303
H13 7.669 -2.479 3.593
H14 2.702 -3.093 5.354
H15 4.134 -0.154 4.733
H16 3.315 -4.340 0.868
H17 4.544 -1.329 0.177
H18 -0.703 -2.320 2.263
H19 0.041 -4.033 -2.270
H20 -1.696 -1.155 -5.287
H21 -1.082 3.458 -4.355
H22 -7.436 5.222 -2.722
H23 -5.581 -0.729 -1.783
H24 -0.710 4.808 0.007
H25 1.059 2.194 3.064

Forces:
O1 0.0000 0.0003 -0.0001
C2 0.0002 -0.0003 -0.0004
C3 0.0000 -0.0004 0.0004
C4 0.0001 0.0003 0.0007
C5 0.0000 0.0006 -0.0003
C6 -0.0005 -0.0001 -0.0003
C7 0.0004 -0.0023 -0.0001
B8 0.0001 -0.0009 -0.0002
O9 -0.0004 0.0006 0.0002
O10 -0.0004 0.0011 0.0000
C11 0.0037 -0.1202 -0.0256
C12 -0.0002 -0.0027 -0.0011
H13 -0.0001 -0.0001 0.0001
H14 -0.0002 -0.0002 0.0002
H15 -0.0001 0.0002 0.0000
H16 0.0001 0.0000 0.0001
H17 0.0001 0.0002 -0.0002
H18 0.0001 0.0000 -0.0002
H19 -0.0001 -0.0003 0.0000
H20 0.0001 -0.0001 0.0001
H21 0.0000 0.0002 0.0000
H22 0.0002 -0.0001 -0.0001
H23 0.0005 -0.0009 0.0000
H24 -0.0036 0.1245 0.0269
H25 0.0000 0.0002 0.0000